Torsional energies of C=C[C@@H]1CCCC1=O (calculated, gas phase, the rest relaxed at each angle, atoms numbered as in the SMILES, hydrogens last, machine-learned potential, ±0.004 eV):

C1-C2-C3-C4 angle (degrees): energy (eV)
0: 0.000
30: 0.076
60: 0.145
90: 0.066
120: 0.019
150: 0.029
180: 0.056
210: 0.038
240: 0.041
270: 0.095
300: 0.101
330: 0.035